# Computed acidities of CC(=O)Nc1ncnc2c(C(O)CC(C)(C)C3CS3)cccc12 (isolated molecules, 298.15 K, machine-learned potential, ±3 kJ/mol)

ion formed: atom; deprotonation enthalpy (kJ/mol)
CC(=O)[N-]c1ncnc2c(C(O)CC(C)(C)C3CS3)cccc12: N; 1378.6
[CH2-]C(=O)Nc1ncnc2c(C(O)CC(C)(C)C3CS3)cccc12: C; 1483.4
CC(=O)Nc1ncnc2c(C([O-])CC(C)(C)C3CS3)cccc12: O; 1490.6